Calculated conformers of C[Si](C)(C)/C=C/CCl (isolated molecules, atoms numbered as in the SMILES, hydrogens last, from a machine-learned potential, ±0.4 kJ/mol)

{"conformer": "1", "shape": "C1-Si2-C5-C6 -59°; C5-C6-C7-Cl8 120°", "relative_energy_kj_per_mol": 0.0}
{"conformer": "2", "shape": "C1-Si2-C5-C6 -179°; C5-C6-C7-Cl8 0°", "relative_energy_kj_per_mol": 1.9}